Calculated enthalpies of isomers (isolated molecules, 298.15 K, machine-learned potential, ±1.2 kJ/mol)

**C15H21N5OS**

| isomer | ΔH relative to the lowest isomer listed (kJ/mol) |
| --- | --- |
| C[C@@]1(NO)CCC[C@@H](SCc2nncc3ccnnc23)CC1 | 3 |
| C[C@@]1(NO)CCC[C@H](SCc2nncc3ccnnc23)CC1 | 0 |

**C10H10N2O**

| isomer | ΔH relative to the lowest isomer listed (kJ/mol) |
| --- | --- |
| O/N=C\Cc1ccc2c[nH]cc2c1 | 2 |
| O/N=C/Cc1ccc2c[nH]cc2c1 | 0 |